Tautomeric equilibria, computed (gas phase, 298.15 K, ±1.5 kJ/mol)

tautomer A: tautomer B | ΔH (A to B) (kJ/mol) | ΔG (A to B) (kJ/mol)
Oc1ccc(Cl)nc1: O=C1C=CC(Cl)=NC1 | 69.6 | 66.7